Conformers (calculated, gas phase, atoms numbered as in the SMILES, hydrogens last, ±0.1 kcal/mol)

**NN[C@H]1CC[C@H]2CC[C@@H]21**

conformer: shape | energy above the lowest (kcal/mol)
1: H10-N1-N2-C3 84°; N1-N2-C3-C4 174° | 0.00
2: H10-N1-N2-C3 -85°; N1-N2-C3-C4 72° | 0.59
3: H10-N1-N2-C3 81°; N1-N2-C3-C4 -178° | 1.35
4: H10-N1-N2-C3 84°; N1-N2-C3-C4 69° | 1.39
5: H10-N1-N2-C3 -31°; N1-N2-C3-C4 57° | 1.43

**NN[C@H]1CC[C@H]2CCN[C@@H]2[C@H]1B(O)O**

1: H15-N1-N2-C3 153°; N1-N2-C3-C4 177°; C10-C11-B12-O13 0°; C11-B12-O13-H31 -173°; C11-B12-O14-H32 -6°; N2 on C3 axial; C7 on C6 equatorial; N9 on C10 equatorial; B12 on C11 equatorial | 0.00
2: H15-N1-N2-C3 152°; N1-N2-C3-C4 61°; C10-C11-B12-O13 179°; C11-B12-O13-H31 -7°; C11-B12-O14-H32 -180°; N2 on C3 axial; C7 on C6 equatorial; N9 on C10 equatorial; B12 on C11 equatorial | 0.81
3: H15-N1-N2-C3 158°; N1-N2-C3-C4 179°; C10-C11-B12-O13 -171°; C11-B12-O13-H31 174°; C11-B12-O14-H32 -176°; N2 on C3 axial; C7 on C6 equatorial; N9 on C10 equatorial; B12 on C11 equatorial | 2.15

**NN[C@H]1CC[C@@H]2CCN[C@H]2[C@H]1B(O)O**

1: H15-N1-N2-C3 -83°; N1-N2-C3-C4 167°; C10-C11-B12-O13 150°; C11-B12-O13-H31 -2°; C11-B12-O14-H32 -177°; N2 on C3 equatorial; C7 on C6 equatorial; N9 on C10 equatorial; B12 on C11 axial; hydrogen bond N9-H···O14 2.12 Å | 0.00
2: H15-N1-N2-C3 -160°; N1-N2-C3-C4 -47°; C10-C11-B12-O13 144°; C11-B12-O13-H31 0°; C11-B12-O14-H32 6°; N2 on C3 equatorial; C7 on C6 equatorial; N9 on C10 equatorial; B12 on C11 axial; hydrogen bond O14-H···N9 1.84 Å | 0.00
3: H15-N1-N2-C3 -175°; N1-N2-C3-C4 163°; C10-C11-B12-O13 151°; C11-B12-O13-H31 -4°; C11-B12-O14-H32 -177°; N2 on C3 equatorial; C7 on C6 equatorial; N9 on C10 equatorial; B12 on C11 axial; hydrogen bond N9-H···O14 2.13 Å | 1.98
4: H15-N1-N2-C3 90°; N1-N2-C3-C4 163°; C10-C11-B12-O13 -120°; C11-B12-O13-H31 4°; C11-B12-O14-H32 178°; N2 on C3 equatorial; C7 on C6 equatorial; N9 on C10 equatorial; B12 on C11 axial | 6.07
5: H15-N1-N2-C3 -153°; N1-N2-C3-C4 70°; C10-C11-B12-O13 -122°; C11-B12-O13-H31 -179°; C11-B12-O14-H32 180°; N2 on C3 equatorial; C7 on C6 equatorial; N9 on C10 equatorial; B12 on C11 axial | 8.86

**NN[C@H]1CC[C@H]2CCNCC[C@H]2C1**

1: H14-N1-N2-C3 -86°; N1-N2-C3-C4 175°; N2 on C3 equatorial; C7 on C6 axial; C11 on C12 equatorial | 0.00
2: H14-N1-N2-C3 91°; N1-N2-C3-C4 -57°; N2 on C3 equatorial; C7 on C6 axial; C11 on C12 equatorial | 0.24
3: H14-N1-N2-C3 87°; N1-N2-C3-C4 162° | 1.12
4: H14-N1-N2-C3 31°; N1-N2-C3-C4 69° | 1.37
5: H14-N1-N2-C3 -85°; N1-N2-C3-C4 68° | 1.85

**NN[C@H]1CC[C@@H]2CCNCC[C@H]2C1**

1: H14-N1-N2-C3 -87°; N1-N2-C3-C4 73°; N2 on C3 equatorial; C7 on C6 equatorial; C11 on C12 equatorial | 0.00
2: H14-N1-N2-C3 87°; N1-N2-C3-C4 166°; N2 on C3 equatorial; C7 on C6 equatorial; C11 on C12 equatorial | 0.06
3: H14-N1-N2-C3 -87°; N1-N2-C3-C4 73°; N2 on C3 equatorial; C7 on C6 equatorial; C11 on C12 equatorial | 0.62
4: H14-N1-N2-C3 87°; N1-N2-C3-C4 71°; N2 on C3 equatorial; C7 on C6 equatorial; C11 on C12 equatorial | 0.76
5: H14-N1-N2-C3 88°; N1-N2-C3-C4 71°; N2 on C3 equatorial; C7 on C6 equatorial; C11 on C12 equatorial | 1.42

**NN[C@H]1CC[C@@H]2CCNCC[C@@H]2C1**

1: H14-N1-N2-C3 -87°; N1-N2-C3-C4 73°; N2 on C3 equatorial; C7 on C6 equatorial; C11 on C12 axial | 0.00
2: H14-N1-N2-C3 87°; N1-N2-C3-C4 71°; N2 on C3 equatorial; C7 on C6 equatorial; C11 on C12 axial | 0.71
3: H14-N1-N2-C3 -84°; N1-N2-C3-C4 168°; N2 on C3 axial; C7 on C6 axial; C11 on C12 equatorial | 1.00
4: H14-N1-N2-C3 91°; N1-N2-C3-C4 -57°; N2 on C3 equatorial; C7 on C6 equatorial; C11 on C12 axial | 1.61
5: H14-N1-N2-C3 -29°; N1-N2-C3-C4 161° | 1.80